Heats of reaction, computed (isolated molecules, 298.15 K, ±0.5 to 1 kcal/mol)

reaction                                                                                                 type                                              reaction enthalpy (kcal/mol)
c1ccc2c(c1)CCOCN2 + ClCl ⇌ ClC1Cc2ccccc2NCO1 + Cl                                                        chlorination of a saturated carbon                -33.3
c1ccc2c(c1)CCOCN2 + ClCl ⇌ Clc1cccc2c1CCOCN2 + Cl                                                        chlorination of the aromatic ring                 -29.0
c1ccc2c(c1)CCOCN2 + ClCl ⇌ ClC1COCNc2ccccc21 + Cl                                                        chlorination of a saturated carbon                -27.9
c1ccc2c(c1)CCOCN2 + ClCl ⇌ Clc1ccc2c(c1)NCOCC2 + Cl                                                      chlorination of the aromatic ring                 -29.6
O=c1ccoc(O)c1 + O[N+](=O)[O-] ⇌ O=c1ccoc(O)c1[N+](=O)[O-] + O                                            nitration of the aromatic ring with nitric acid   -28.2
O=c1ccoc(O)c1 + O[N+](=O)[O-] ⇌ O=c1cc(O)oc([N+](=O)[O-])c1 + O                                          nitration of the aromatic ring with nitric acid   -22.5
O=c1ccoc(O)c1 + ClCl ⇌ O=c1ccoc(O)c1Cl + Cl                                                              chlorination of the aromatic ring                 -27.3
O=c1ccoc(O)c1 + ClCl ⇌ O=c1cc(O)occ1Cl + Cl                                                              chlorination of the aromatic ring                 -25.5
N#Cc1ccc(-c2cc(C(F)(F)F)[nH]n2)cc1 + ClCl ⇌ N#Cc1ccc(-c2cc(C(F)(F)F)[nH]n2)c(Cl)c1 + Cl                  chlorination of the aromatic ring                 -26.2
N#Cc1ccc(-c2cc(C(F)(F)F)[nH]n2)cc1 + O ⇌ NC(=O)c1ccc(-c2cc(C(F)(F)F)[nH]n2)cc1                           addition of water to the C≡N bond                 -17.6
N#Cc1ccc(-c2cc(C(F)(F)F)[nH]n2)cc1 + ClCl ⇌ N#Cc1ccc(-c2n[nH]c(C(F)(F)F)c2Cl)cc1 + Cl                    chlorination of the aromatic ring                 -23.5
N#Cc1ccc(-c2cc(C(F)(F)F)[nH]n2)cc1 + O[N+](=O)[O-] ⇌ N#Cc1ccc(-c2n[nH]c(C(F)(F)F)c2[N+](=O)[O-])cc1 + O  nitration of the aromatic ring with nitric acid   -19.7
CC(CCS)C1CC1 + [H][H] ⇌ CCCC(C)CCS                                                                       opening of the three-membered ring with hydrogen  -34.7
CC(CCS)C1CC1 + C ⇌ CCC(C)C1CC1 + CS                                                                      exchange of groups with methane                   4.3
CC(CCS)C1CC1 + ClCl ⇌ CC(CCS)C1(Cl)CC1 + Cl                                                              chlorination of a saturated carbon                -30.7
CC(CCS)C1CC1 + [H][H] ⇌ CC(C)C(C)CCS                                                                     opening of the three-membered ring with hydrogen  -35.2
CC(=O)OCNC(=O)OC[N+](=O)[O-] + C ⇌ CC + O=COCNC(=O)OC[N+](=O)[O-]                                        exchange of groups with methane                   10.5
CC(=O)OCNC(=O)OC[N+](=O)[O-] + 3 [H][H] ⇌ CC(=O)OCNC(=O)OCN + 2 O                                        reduction of the nitro group with hydrogen        -110.7
CC(=O)OCNC(=O)OC[N+](=O)[O-] + ClCl ⇌ CC(=O)OC(Cl)NC(=O)OC[N+](=O)[O-] + Cl                              chlorination of a saturated carbon                -26.0
CC(=O)OCNC(=O)OC[N+](=O)[O-] + ClCl ⇌ CC(=O)OCNC(=O)OC(Cl)[N+](=O)[O-] + Cl                              chlorination of a saturated carbon                -22.9
COP(=O)(OC)c1ncccc1CO + ClCl ⇌ COP(=O)(OC)c1nccc(Cl)c1CO + Cl                                            chlorination of the aromatic ring                 -27.9
COP(=O)(OC)c1ncccc1CO + ClCl ⇌ COP(=O)(OC)c1ncc(Cl)cc1CO + Cl                                            chlorination of the aromatic ring                 -28.4
COP(=O)(OC)c1ncccc1CO + C ⇌ CO + COP(=O)(OC)c1ncccc1C                                                    exchange of groups with methane                   8.2
COP(=O)(OC)c1ncccc1CO + O[N+](=O)[O-] ⇌ COP(=O)(OC)c1nccc([N+](=O)[O-])c1CO + O                          nitration of the aromatic ring with nitric acid   -23.2
C=CN1CCC(C(C)C)CC1 + O ⇌ CC(C)C1CCN(C(C)O)CC1                                                            addition of water to the C=C bond                 -10.9
C=CN1CCC(C(C)C)CC1 + C=CC=C ⇌ CC(C)C1CCN(C2CC=CCC2)CC1                                                   Diels-Alder reaction with 1,3-butadiene           -33.5